Computed reaction thermochemistry (gas phase, 298.15 K, machine-learned potential, ±0.7 kcal/mol)

| reaction | type | ΔH (kcal/mol) | ΔG (kcal/mol) | log10 K |
| --- | --- | --- | --- | --- |
| Cc1ccc2nc(CO)[nH]c2c1 + C = CO + Cc1ccc2nc(C)[nH]c2c1 | exchange of groups with methane | 4.7 | 2.4 | -1.7 |
| N#Cc1coc(CO)n1 + O = NC(=O)c1coc(CO)n1 | addition of water to the C≡N bond | -23.5 | -12.4 | 9.1 |
| O=CCN=CCCc1ccccc1 + CN = CN=CCN=CCCc1ccccc1 + O | imine formation with methylamine | -5.7 | -3.3 | 2.5 |